Table of single atoms of H and N, H11N11, computed

Start (Å):
N -2.44 -1.60 0.02
H -1.24 -1.46 -0.04
N -0.15 -1.59 0.06
H 0.94 -1.56 -0.08
N 2.09 -1.63 -0.09
H 2.37 -0.72 0.01
N 2.43 0.42 0.06
H 2.44 1.54 -0.06
N 1.19 1.55 -0.04
H 0.03 1.47 -0.02
N -1.06 1.51 0.02
H -2.14 1.69 -0.10
N -2.33 0.61 0.06
H -2.41 -0.49 0.01
N -2.29 -1.57 -1.18
H -2.38 -1.60 -2.33
N -2.33 1.46 -1.17
H -2.36 1.50 -2.33
N 2.23 -1.56 -1.10
H 2.37 -1.51 -2.38
N 2.34 1.57 -1.14
H 2.43 1.55 -2.31

Relaxed: 3 H3N3 and H2N2
Energy released: 36.2 eV, ±2%